Bonds broken and formed, calculated (isolated molecules, 298.15 K, bond dissociation enthalpies in kJ/mol, from a machine-learned potential, ±2 kJ/mol):

CC(C)(CO)[N+](=O)[O-] + water, O -> CC(C)(O)CO + O=[NH+][O-]
Broken: C-N in CC(C)(CO)[N+](=O)[O-] 267, O-H in water, O 496
Formed: C-O in CC(C)(O)CO 410, N-H in O=[NH+][O-] 294
ΔH = 763 - 704 = 59 kJ/mol